Effects of one substituent, calculated (gas phase, 298.15 K, from a machine-learned potential, ±0.5 kcal/mol)

Bond dissociation enthalpy

substituent: molecule | product | bond dissociation enthalpy (kcal/mol)
vinyl: C=CC(O)CS(C)(=O)=O | C=C[CH]CS(C)(=O)=O + [OH] | 81.4
4-fluorophenyl: CS(=O)(=O)CC(O)c1ccc(F)cc1 | CS(=O)(=O)C[CH]c1ccc(F)cc1 + [OH] | 84.4
cyano: CS(=O)(=O)CC(O)C#N | CS(=O)(=O)C[CH]C#N + [OH] | 85.7
trimethylsilyl: C[Si](C)(C)C(O)CS(C)(=O)=O | C[Si](C)(C)[CH]CS(C)(=O)=O + [OH] | 89.1
H: CS(=O)(=O)CCO | [CH2]CS(C)(=O)=O + [OH] | 94.8
trifluoromethyl: CS(=O)(=O)CC(O)C(F)(F)F | CS(=O)(=O)C[CH]C(F)(F)F + [OH] | 95.3
chloromethyl: CS(=O)(=O)CC(O)CCl | CS(=O)(=O)C[CH]CCl + [OH] | 95.5
benzyl: CS(=O)(=O)CC(O)Cc1ccccc1 | CS(=O)(=O)C[CH]Cc1ccccc1 + [OH] | 95.9
bromo: CS(=O)(=O)CC(O)Br | CS(=O)(=O)C[CH]Br + [OH] | 96.3
cyanomethyl: CS(=O)(=O)CC(O)CC#N | CS(=O)(=O)C[CH]CC#N + [OH] | 96.8
methoxymethyl: COCC(O)CS(C)(=O)=O | COC[CH]CS(C)(=O)=O + [OH] | 96.9
trifluoromethoxy: CS(=O)(=O)CC(O)OC(F)(F)F | CS(=O)(=O)C[CH]OC(F)(F)F + [OH] | 100.8

H: CC([SiH3])CO | [CH2]C(C)[SiH3] + [OH] | 91.8
propynyl: CC#CCC([SiH3])CO | [CH2]C([SiH3])CC#CC + [OH] | 92.6
4-(trifluoromethyl)phenyl: OCC([SiH3])Cc1ccc(C(F)(F)F)cc1 | [OH] + [CH2]C([SiH3])Cc1ccc(C(F)(F)F)cc1 | 92.8
hydroxy: OCC([SiH3])CO | [OH] + [CH2]C([SiH3])CO | 93.0
bromo: OCC([SiH3])CBr | [OH] + [CH2]C([SiH3])CBr | 93.0
aminomethyl: NCCC([SiH3])CO | [CH2]C([SiH3])CCN + [OH] | 93.7
methoxy: COCC([SiH3])CO | [CH2]C([SiH3])COC + [OH] | 93.8
2-oxopropyl: CC(=O)CCC([SiH3])CO | [CH2]C([SiH3])CCC(C)=O + [OH] | 94.1
methylsulfonyl: CS(=O)(=O)CC([SiH3])CO | [CH2]C([SiH3])CS(C)(=O)=O + [OH] | 94.8

Proton affinity

substituent: molecule | product | proton affinity (kcal/mol)
cyano: COC(=O)CC(=O)c1cccc(C#N)c1 | COC(=O)CC(=[OH+])c1cccc(C#N)c1 | 208.7
bromo: COC(=O)CC(=O)c1cccc(Br)c1 | COC(=O)CC(=[OH+])c1cccc(Br)c1 | 213.0
mercapto: COC(=O)CC(=O)c1cccc(S)c1 | COC(=O)CC(=[OH+])c1cccc(S)c1 | 215.0
hydroxy: COC(=O)CC(=O)c1cccc(O)c1 | COC(=O)CC(=[OH+])c1cccc(O)c1 | 215.9
aminomethyl: COC(=O)CC(=O)c1cccc(CN)c1 | COC(=O)CC(=[OH+])c1cccc(CN)c1 | 215.9
methylthio: COC(=O)CC(=O)c1cccc(SC)c1 | COC(=O)CC(=[OH+])c1cccc(SC)c1 | 216.6
methyl: COC(=O)CC(=O)c1cccc(C)c1 | COC(=O)CC(=[OH+])c1cccc(C)c1 | 217.7
ethyl: CCc1cccc(C(=O)CC(=O)OC)c1 | CCc1cccc(C(=[OH+])CC(=O)OC)c1 | 217.8
tert-butyl: COC(=O)CC(=O)c1cccc(C(C)(C)C)c1 | COC(=O)CC(=[OH+])c1cccc(C(C)(C)C)c1 | 218.1
amino: COC(=O)CC(=O)c1cccc(N)c1 | COC(=O)CC(=[OH+])c1cccc(N)c1 | 219.3
hydroxymethyl: COC(=O)CC(=O)c1cccc(CO)c1 | COC(=O)CC(=[OH+])c1cccc(CO)c1 | 219.3
acetamido: COC(=O)CC(=O)c1cccc(NC(C)=O)c1 | COC(=O)CC(=[OH+])c1cccc(NC(C)=O)c1 | 220.1